# Reaction enthalpies from bond strengths (computed, isolated molecules, 298.15 K, bond dissociation enthalpies in kJ/mol, from a machine-learned potential, ±2 kJ/mol)

CC(=O)NC1C=CC(P(C)C)C=C1 + ammonia, N → acetamide, CC(N)=O + CP(C)C1C=CC(N)C=C1: ΔH 24 kJ/mol
  broken: C-N in CC(=O)NC1C=CC(P(C)C)C=C1 409, N-H in ammonia, N 449
  formed: C-N in acetamide, CC(N)=O 410, N-H in CP(C)C1C=CC(N)C=C1 424